Computed positions (Å) and forces (eV/Å, ±0.009), distorted molecules. Atoms in the order of the SMILES, hydrogens last

# C=CC#CCO

Energy above the relaxed shape: 0.272 eV

12
positions, forces
C 2.557 -1.062 0.049 1.095 0.689 -0.074
C 1.307 -1.392 -0.069 -3.353 -1.361 -0.263
C 0.183 -0.474 -0.177 4.537 -3.298 0.460
C -0.676 0.312 -0.255 -4.701 3.730 -0.358
C -1.838 1.275 -0.310 0.943 -1.423 -0.203
O -2.720 1.149 0.776 -0.270 -0.139 0.122
H 2.847 -0.048 0.052 0.284 1.008 0.070
H 3.329 -1.774 0.083 0.683 -0.858 0.130
H 0.993 -2.456 -0.094 0.414 0.738 0.019
H -1.434 2.257 -0.371 0.342 0.970 -0.004
H -2.402 1.103 -1.229 -0.037 -0.090 0.239
H -2.216 1.074 1.590 0.064 0.037 -0.141

# CC(C)/C=C\C=N/c1ccco1

Energy above the relaxed shape: 0.364 eV

25
positions, forces
C 1.200 -2.812 1.761 -0.028 0.021 -0.001
C 0.576 -2.440 0.415 0.032 -0.069 0.109
C -0.104 -3.655 -0.214 2.352 -1.411 5.422
C -0.428 -1.346 0.612 -0.019 0.036 -0.010
C -0.395 -0.076 0.165 0.030 -0.040 -0.006
C 0.691 0.463 -0.641 0.008 -0.008 0.001
N 0.871 1.652 -1.103 -0.007 0.012 -0.003
C 0.047 2.724 -0.926 0.008 0.013 -0.014
C 0.225 3.986 -1.418 -0.006 -0.023 0.007
C -0.884 4.764 -0.976 0.013 -0.005 -0.003
C -1.660 3.925 -0.245 -0.004 -0.008 0.003
O -1.120 2.679 -0.197 -0.007 0.006 0.004
H 1.913 -3.626 1.640 0.009 -0.010 -0.008
H 0.429 -3.142 2.460 0.009 0.007 -0.012
H 1.716 -1.962 2.204 0.010 0.012 0.014
H 1.371 -2.107 -0.251 0.011 0.004 -0.014
H -0.909 -4.015 0.428 0.060 -0.017 0.076
H 0.610 -4.468 -0.345 0.029 -0.012 0.098
H -0.478 -3.440 -1.070 -2.478 1.456 -5.680
H -1.289 -1.635 1.210 0.007 -0.002 0.002
H -1.211 0.580 0.416 -0.013 0.016 0.007
H 1.484 -0.231 -0.904 -0.013 0.009 0.007
H 1.059 4.293 -2.022 0.006 0.003 -0.003
H -1.079 5.802 -1.170 -0.005 0.006 0.000
H -2.586 4.054 0.284 -0.003 0.001 0.003